# Bonds broken and formed (calculated, gas phase, 298.15 K, bond dissociation enthalpies in kJ/mol, machine-learned potential, ±2 kJ/mol)

O=Cc1cnc(C(=O)O)cn1 + Br -> O=C(O)c1cnc(Br)cn1 + C=O: ΔH 62 kJ/mol
  broken: C-C in O=Cc1cnc(C(=O)O)cn1 388, Br-H in Br 365
  formed: C-Br in O=C(O)c1cnc(Br)cn1 323, C-H in C=O 368

CS(=O)(=O)COC=CCC#N + CCl -> C + CS(=O)(=O)C(Cl)OC=CCC#N: ΔH -2 kJ/mol
  broken: H-C in CS(=O)(=O)COC=CCC#N 412, C-Cl in CCl 350
  formed: H-C in C 438, C-Cl in CS(=O)(=O)C(Cl)OC=CCC#N 326

CC#CC=CC=CC=O + N -> NC=CC=O + C=CC#CC: ΔH 18 kJ/mol
  broken: C-C in CC#CC=CC=CC=O 509, N-H in N 449
  formed: C-N in NC=CC=O 468, C-H in C=CC#CC 472